Calculated isomers (isolated molecules, 298.15 K)

C10H16O (±0.9 kJ/mol):

isomer: relative enthalpy (kJ/mol)
- C=CC[C@H]1CC[C@H](C=O)CC1: 0.0
- C=CC[C@H]1CC[C@@H](C=O)CC1: 1.4

C12H23BN2O2 (±1.1 kJ/mol):

- CC(C)(C)N1C[C@@H](B(O)O)[C@H]2[C@@H]3NCC[C@@H]3[C@@H]21: 0.0
- CC(C)(C)N1C[C@@H](B(O)O)[C@@H]2[C@@H]3NCC[C@H]3[C@@H]21: 0.3
- CC(C)(C)N1C[C@@H](B(O)O)[C@@H]2[C@@H]3NCC[C@@H]3[C@H]21: 3.5

C15H21NO2 (±1.2 kJ/mol):

- O=C(Cc1ccco1)[C@@H]1CC[C@H]2CCNC[C@@H]2C1: 0.0
- O=C(Cc1ccco1)[C@@H]1CC[C@@H]2CCNC[C@H]2C1: 0.9
- O=C(Cc1ccco1)[C@@H]1CC[C@H]2CCNC[C@H]2C1: 9.7
- O=C(Cc1ccco1)[C@@H]1CC[C@@H]2CCNC[C@@H]2C1: 31.5

C13H23N3O3S2 (±1.3 kJ/mol):

- CS(=O)(=O)C1(C[C@@]23NCS[C@@H]2CNCN3C=O)CCCC1: 0.0
- CS(=O)(=O)C1(C[C@@]23NCS[C@H]2CNCN3C=O)CCCC1: 25.5

C14H13N (±3 kJ/mol):

- Nc1ccc([C@@H]2C=CC3=CC=C[C@H]32)cc1: 0.0
- C#C[C@H]1C=C[C@@H](c2ccc(N)cc2)C=C1: 111.4

C10H20N2O2 (±1 kJ/mol):

- CC(C)(C)[C@@H]1CC[C@@H](N)[C@H]([N+](=O)[O-])C1: 0.0
- CC(C)(C)[C@@H]1CC[C@H](N)[C@H]([N+](=O)[O-])C1: 7.4
- CC(C)(C)[C@@H]1CC[C@@H](N)[C@@H]([N+](=O)[O-])C1: 8.5
- CC(C)(C)[C@@H]1CC[C@H](N)[C@@H]([N+](=O)[O-])C1: 13.0

C15H18O (±1.1 kJ/mol):

- OCC[C@H]1C=C[C@@H](Cc2ccccc2)C=C1: 0.0
- OCC[C@H]1C=C[C@H](Cc2ccccc2)C=C1: 3.4

C14H22N2O2 (±1.2 kJ/mol):

- COc1ccccc1/C(=N\OC(C)(C)C)N(C)C: 0.0
- COc1ccccc1/C(=N/OC(C)(C)C)N(C)C: 10.4